Heats of reaction (calculated, isolated molecules, 298.15 K, ±3 kJ/mol)

reaction: reaction enthalpy (kJ/mol), ΔG (kJ/mol)
- O=C(O)C1CCC1CO + ClCl (chlorine) -> O=C(O)C1(Cl)CCC1CO + Cl (hydrogen chloride): -119, -115
- O=C(O)C1CCC1CO + [H][H] (hydrogen) -> CC(CO)C(C)C(=O)O: -139, -106